Computed reaction enthalpies from bond strengths (gas phase, 298.15 K, bond dissociation enthalpies in kJ/mol, ±3 kJ/mol)

Cc1ccc(C(O)C=CC(=O)[SiH3])cc1 + CCl → C + Cc1ccc(C(O)C=CC(=O)[SiH3])c(Cl)c1: ΔH -21.3 kJ/mol
  broken: H-C in Cc1ccc(C(O)C=CC(=O)[SiH3])cc1 471.3, C-Cl in CCl 349.7
  formed: H-C in C 438.0, C-Cl in Cc1ccc(C(O)C=CC(=O)[SiH3])c(Cl)c1 404.3